Proton affinities (computed, isolated molecules, 298.15 K, machine-learned potential, ±0.5 kcal/mol):

CNc1cnc[nH]1

{"ion_formed": "CNc1c[nH+]c[nH]1", "atom": "N", "proton_affinity_kcal_per_mol": 233.1}
{"ion_formed": "C[NH2+]c1cnc[nH]1", "atom": "N", "proton_affinity_kcal_per_mol": 207.9}

CNc1cncc(P(C)C)c1

{"ion_formed": "CNc1c[nH+]cc(P(C)C)c1", "atom": "N", "proton_affinity_kcal_per_mol": 233.8}
{"ion_formed": "CNc1cncc([PH+](C)C)c1", "atom": "P", "proton_affinity_kcal_per_mol": 231.0}
{"ion_formed": "C[NH2+]c1cncc(P(C)C)c1", "atom": "N", "proton_affinity_kcal_per_mol": 213.5}

CNc1cncc(SC)n1

{"ion_formed": "CNc1c[nH+]cc(SC)n1", "atom": "N", "proton_affinity_kcal_per_mol": 225.3}
{"ion_formed": "CNc1cncc(SC)[nH+]1", "atom": "N", "proton_affinity_kcal_per_mol": 222.1}
{"ion_formed": "C[NH2+]c1cncc(SC)n1", "atom": "N", "proton_affinity_kcal_per_mol": 210.8}
{"ion_formed": "CNc1cncc([SH+]C)n1", "atom": "S", "proton_affinity_kcal_per_mol": 201.6}